# Computed conformers (isolated molecules, atoms numbered as in the SMILES, hydrogens last, ±0.4 kJ/mol)

## O=C(c1cnco1)[C@@H]1C[C@@]2([N+](=O)[O-])CCC[C@@H](Cl)[C@@H]2O1

conformer: shape | energy above the lowest (kJ/mol)
1: O1-C2-C3-C4 179°; O1-C2-C8-C9 -35°; C9-C10-N11-O12 88°; C9 on C10 equatorial; N11 on C10 axial; Cl18 on C17 equatorial; O20 on C19 equatorial | 0.0
2: O1-C2-C3-C4 9°; O1-C2-C8-C9 -5°; C9-C10-N11-O12 75°; C9 on C10 equatorial; N11 on C10 axial; Cl18 on C17 equatorial; O20 on C19 equatorial | 6.5
3: O1-C2-C3-C4 -5°; O1-C2-C8-C9 -112°; C9-C10-N11-O12 56°; C9 on C10 equatorial; N11 on C10 axial; Cl18 on C17 equatorial; O20 on C19 equatorial | 8.3
4: O1-C2-C3-C4 -1°; O1-C2-C8-C9 106°; C9-C10-N11-O12 43°; C9 on C10 equatorial; N11 on C10 axial; Cl18 on C17 equatorial; O20 on C19 equatorial | 12.9

## O=C(c1cnco1)[C@@H]1C[C@@]2([N+](=O)[O-])CCC[C@@H](Cl)[C@H]2O1

1: O1-C2-C3-C4 179°; O1-C2-C8-C9 -38°; C9-C10-N11-O12 -122°; C9 on C10 equatorial; N11 on C10 axial; Cl18 on C17 equatorial; O20 on C19 axial | 0.0
2: O1-C2-C3-C4 5°; O1-C2-C8-C9 7°; C9-C10-N11-O12 58°; C9 on C10 equatorial; N11 on C10 axial; Cl18 on C17 equatorial; O20 on C19 axial | 5.3
3: O1-C2-C3-C4 -7°; O1-C2-C8-C9 -104°; C9-C10-N11-O12 -135°; C9 on C10 equatorial; N11 on C10 axial; Cl18 on C17 equatorial; O20 on C19 axial | 7.8
4: O1-C2-C3-C4 0°; O1-C2-C8-C9 102°; C9-C10-N11-O12 52°; C9 on C10 equatorial; N11 on C10 axial; Cl18 on C17 equatorial; O20 on C19 axial | 9.0

## COC(=O)C/C(CC#N)=N/O

1: C1-O2-C3-O4 -1°; O2-C3-C5-C6 -175°; C3-C5-C6-C7 61°; C5-C6-C7-C8 18°; C6-N10-O11-H19 179° | 0.0
2: C1-O2-C3-O4 3°; O2-C3-C5-C6 5°; C3-C5-C6-C7 65°; C5-C6-C7-C8 6°; C6-N10-O11-H19 180° | 5.2

## COC(=O)C/C(CC#N)=N\O

1: C1-O2-C3-O4 0°; O2-C3-C5-C6 172°; C3-C5-C6-C7 71°; C5-C6-C7-C8 55°; C6-N10-O11-H19 -179° | 0.0
2: C1-O2-C3-O4 -1°; O2-C3-C5-C6 167°; C3-C5-C6-C7 73°; C5-C6-C7-C8 56°; C6-N10-O11-H19 -179° | 0.0
3: C1-O2-C3-O4 -2°; O2-C3-C5-C6 -33°; C3-C5-C6-C7 100°; C5-C6-C7-C8 57°; C6-N10-O11-H19 -179° | 5.0
4: C1-O2-C3-O4 0°; O2-C3-C5-C6 -28°; C3-C5-C6-C7 114°; C5-C6-C7-C8 -53°; C6-N10-O11-H19 179° | 7.4
5: C1-O2-C3-O4 -1°; O2-C3-C5-C6 178°; C3-C5-C6-C7 101°; C5-C6-C7-C8 -47°; C6-N10-O11-H19 177° | 8.1

## CC(C)c1cccc(OCCl)c1

1: C1-C2-C4-C5 113°; C7-C8-O9-C10 170°; C8-O9-C10-Cl11 79° | 0.0
2: C1-C2-C4-C5 118°; C7-C8-O9-C10 -7°; C8-O9-C10-Cl11 79° | 1.0
3: C1-C2-C4-C5 61°; C7-C8-O9-C10 7°; C8-O9-C10-Cl11 -79° | 1.1
4: C1-C2-C4-C5 -64°; C7-C8-O9-C10 172°; C8-O9-C10-Cl11 79° | 1.3
5: C1-C2-C4-C5 62°; C7-C8-O9-C10 70°; C8-O9-C10-Cl11 74° | 6.9

## CC(=O)C/C=C/CCl

1: C1-C2-C4-C5 173°; C2-C4-C5-C6 -125°; C5-C6-C7-Cl8 119° | 0.0
2: C1-C2-C4-C5 -83°; C2-C4-C5-C6 116°; C5-C6-C7-Cl8 117° | 0.4
3: C1-C2-C4-C5 -163°; C2-C4-C5-C6 133°; C5-C6-C7-Cl8 120° | 1.0
4: C1-C2-C4-C5 92°; C2-C4-C5-C6 -115°; C5-C6-C7-Cl8 117° | 1.6
5: C1-C2-C4-C5 80°; C2-C4-C5-C6 15°; C5-C6-C7-Cl8 115° | 4.1